**Conformers, calculated (isolated molecules, atoms numbered as in the SMILES, hydrogens last, machine-learned potential, ±0.1 kcal/mol)**

**C=C[C@H]1CCN([C@H](NC)P(C)C)CCN1**

conformer,shape,relative energy (kcal/mol)
1,C1-C2-C3-C4 -2°; C5-N6-C7-N8 -149°; N6-C7-N8-C9 54°; N6-C7-P10-C11 -160°,0.00
2,C1-C2-C3-C4 -107°; C5-N6-C7-N8 61°; N6-C7-N8-C9 122°; N6-C7-P10-C11 -57°,0.22
3,C1-C2-C3-C4 -134°; C5-N6-C7-N8 -61°; N6-C7-N8-C9 -50°; N6-C7-P10-C11 -156°,1.34
4,C1-C2-C3-C4 6°; C5-N6-C7-N8 46°; N6-C7-N8-C9 66°; N6-C7-P10-C11 -172°,1.41
5,C1-C2-C3-C4 -143°; C5-N6-C7-N8 -99°; N6-C7-N8-C9 59°; N6-C7-P10-C11 -163°,1.50

**C=C[C@H]1CCN([C@@H](NC)P(C)C)CCN1**

conformer,shape,relative energy (kcal/mol)
1,C1-C2-C3-C4 113°; C5-N6-C7-N8 79°; N6-C7-N8-C9 -103°; N6-C7-P10-C11 61°,0.00
2,C1-C2-C3-C4 4°; C5-N6-C7-N8 -66°; N6-C7-N8-C9 -69°; N6-C7-P10-C11 77°,1.17
3,C1-C2-C3-C4 -4°; C5-N6-C7-N8 -48°; N6-C7-N8-C9 -57°; N6-C7-P10-C11 61°,1.42
4,C1-C2-C3-C4 7°; C5-N6-C7-N8 161°; N6-C7-N8-C9 -70°; N6-C7-P10-C11 -97°,1.52
5,C1-C2-C3-C4 -111°; C5-N6-C7-N8 -65°; N6-C7-N8-C9 -68°; N6-C7-P10-C11 -89°,1.65